**Calculated conformers of C=C/C=C(\C(=O)CC=C)N(C)C (isolated molecules, atoms numbered as in the SMILES, hydrogens last, from a machine-learned potential, ±0.4 kJ/mol)**

conformer,shape,energy above the lowest (kJ/mol)
1,C1-C2-C3-C4 -178°; C3-C4-C5-O6 -48°; C4-C5-C7-C8 144°; C5-C7-C8-C9 -128°; C3-C4-N10-C11 1°,0.00
2,C1-C2-C3-C4 180°; C3-C4-C5-O6 -48°; C4-C5-C7-C8 -57°; C5-C7-C8-C9 -111°; C3-C4-N10-C11 -4°,0.96
3,C1-C2-C3-C4 179°; C3-C4-C5-O6 49°; C4-C5-C7-C8 175°; C5-C7-C8-C9 -127°; C3-C4-N10-C11 -128°,2.85
4,C1-C2-C3-C4 -178°; C3-C4-C5-O6 -42°; C4-C5-C7-C8 -69°; C5-C7-C8-C9 -17°; C3-C4-N10-C11 -7°,5.75